**Conformers of CC(C)CC[C@@H](CN)CC(C)C, computed (isolated molecules, atoms numbered as in the SMILES, hydrogens last, from a machine-learned potential, ±0.4 kJ/mol)**

conformer,shape,relative energy (kJ/mol)
1,C1-C2-C4-C5 174°; C2-C4-C5-C6 -175°; C4-C5-C6-C7 -58°; C5-C6-C7-N8 -54°; C6-C7-N8-H27 60°,0.00
2,C1-C2-C4-C5 -61°; C2-C4-C5-C6 -174°; C4-C5-C6-C7 167°; C5-C6-C7-N8 68°; C6-C7-N8-H27 -68°,0.43
3,C1-C2-C4-C5 -61°; C2-C4-C5-C6 -177°; C4-C5-C6-C7 -67°; C5-C6-C7-N8 -168°; C6-C7-N8-H27 -73°,1.58
4,C1-C2-C4-C5 62°; C2-C4-C5-C6 169°; C4-C5-C6-C7 56°; C5-C6-C7-N8 -88°; C6-C7-N8-H27 -171°,2.95
5,C1-C2-C4-C5 170°; C2-C4-C5-C6 177°; C4-C5-C6-C7 69°; C5-C6-C7-N8 -168°; C6-C7-N8-H27 -67°,4.80